Tautomers (calculated, gas phase, 298.15 K, ±2 kJ/mol):

tautomer A,tautomer B,ΔH (A to B) (kJ/mol),ΔG (A to B) (kJ/mol),B at equilibrium (%)
Nc1cccc(N=C(O)CCO)c1,Nc1cccc(NC(=O)CCO)c1,-44,-44,>99
Nc1cccc(NC(O)=CCO)c1,Nc1cccc(NC(=O)CCO)c1,-100,-100,>99
Nc1cccc(NC(O)=CCl)c1,Nc1cccc(NC(=O)CCl)c1,-97,-97,>99
Nc1cccc(N=C(O)CCl)c1,Nc1cccc(NC(=O)CCl)c1,-57,-57,>99
Nc1cccc(NC(O)C=O)c1,Nc1cccc(NC(=O)CO)c1,-72,-73,>99
Nc1cccc(N=C(O)CO)c1,Nc1cccc(NC(=O)CO)c1,-46,-48,>99
Nc1cccc(NC(O)=CO)c1,Nc1cccc(NC(=O)CO)c1,-98,-98,>99
OC(=CBr)Nc1cccc(C(F)(F)F)c1,O=C(CBr)Nc1cccc(C(F)(F)F)c1,-103,-105,>99
OC(CBr)=Nc1cccc(C(F)(F)F)c1,O=C(CBr)Nc1cccc(C(F)(F)F)c1,-50,-53,>99